Calculated enthalpies of isomers (isolated molecules, 298.15 K):

C16H22N2O (±0.8 kcal/mol):

| isomer | ΔH relative to the lowest isomer listed (kcal/mol) |
| --- | --- |
| O=C(Nc1ccccc1)N[C@H]1CC[C@H]2CCCC[C@@H]21 | 0.0 |
| O=C(Nc1cccnc1)[C@H]1CC[C@@H]2CCCC[C@H]2C1 | 2.1 |
| O=C(N[C@H]1CCCNC1)c1cccc2c1CCCC2 | 7.9 |
| Cc1ccc(N)c(CC(=O)[C@H]2NC[C@H]3CCC[C@H]32)c1 | 18.0 |
| C(=C\[C@]12CCCC[C@@H]1CCCOC2)/c1ccncn1 | 43.1 |

C3H5BF3NO3 (±0.2 kcal/mol):

| isomer | ΔH relative to the lowest isomer listed (kcal/mol) |
| --- | --- |
| O/N=C(\CC(F)(F)F)B(O)O | 0.0 |
| O/N=C(/CC(F)(F)F)B(O)O | 0.8 |

C20H25F (±0.3 kcal/mol):

| isomer | ΔH relative to the lowest isomer listed (kcal/mol) |
| --- | --- |
| C=C[C@H]1[C@H]2[C@H](CC[C@H]2C=C)C[C@@H]1[C@@](C)(F)c1ccccc1 | 0.0 |
| C=C[C@H]1[C@H]2[C@H](CC[C@@H]2C=C)C[C@H]1[C@@](C)(F)c1ccccc1 | 0.8 |
| C=C[C@H]1[C@H]2[C@@H](CC[C@@H]2C=C)C[C@H]1[C@@](C)(F)c1ccccc1 | 9.5 |
| C=C[C@H]1[C@H]2[C@@H](CC[C@H]2C=C)C[C@H]1[C@@](C)(F)c1ccccc1 | 10.2 |

C8H17NO2Si (±0.5 kcal/mol):

| isomer | ΔH relative to the lowest isomer listed (kcal/mol) |
| --- | --- |
| CC(=O)N/C=C(\O)C[Si](C)(C)C | 0.0 |
| C[Si](C)(C)CO[C@H]1C[C@@H]1C(N)=O | 25.6 |
| CC/C=N/OC(=O)C[Si](C)(C)C | 33.7 |
| C[Si](C)(C)[C@H]1CC[C@@H]([N+](=O)[O-])C1 | 62.9 |

C9H10N2O4 (±0.7 kcal/mol):

| isomer | ΔH relative to the lowest isomer listed (kcal/mol) |
| --- | --- |
| COc1cc(OC(C)=O)nc(C(N)=O)c1 | 0.0 |
| C=Cc1n[nH]c(C(=O)O)c1CC(=O)OC | 19.5 |
| O=C(O)c1cc(/C(CCO)=N/O)ccn1 | 40.7 |
| O=[N+]([O-])[C@H](Oc1ccccn1)[C@H]1CCO1 | 108.1 |
| O=C[C@H](Cc1conn1)[C@@H](O)C#CCO | 112.3 |

C11H16BrN (±0.6 kcal/mol):

| isomer | ΔH relative to the lowest isomer listed (kcal/mol) |
| --- | --- |
| CC(C)(C)c1cc(Br)cc(CN)c1 | 0.0 |
| CC(C)(C)CNc1cccc(Br)c1 | 0.8 |
| Cc1cc(CN)cc(Br)c1C(C)C | 3.5 |
| CC(C)c1cc(Br)cc(N(C)C)c1 | 9.0 |

C8H15NS (±0.2 kcal/mol):

| isomer | ΔH relative to the lowest isomer listed (kcal/mol) |
| --- | --- |
| C1CS[C@H]2CCNC[C@@H]2C1 | 0.0 |
| C1CS[C@H]2CCNC[C@H]2C1 | 1.7 |

C14H20N2O2S2 (±0.3 kcal/mol):

| isomer | ΔH relative to the lowest isomer listed (kcal/mol) |
| --- | --- |
| O=C(CCSc1nnco1)[C@H]1CCCC[C@H]2CSC[C@@H]21 | 0.0 |
| O=C(CCSc1nnco1)[C@H]1CCCC[C@@H]2CSC[C@H]21 | 0.7 |
| O=C(CCSc1nnco1)[C@H]1CCCC[C@@H]2CSC[C@@H]21 | 2.1 |
| O=C(CCSc1nnco1)[C@H]1CCCC[C@H]2CSC[C@H]21 | 3.7 |